Computed geometry and vibrations (gas phase, Å, at the energy minimum)

C#C[C@@H]1[C@@H](B(O)O)CC[C@H]1SCn1cccc1OC, C13H18BNO3S

37
C13H18BNO3S
H 1.623 2.010 -1.198
C -0.732 2.124 0.130
H -0.928 -3.241 -1.270
H -2.401 -3.413 -0.281
C 0.525 -2.681 0.818
H 0.992 1.114 -2.582
C 0.385 -0.978 2.630
H -2.133 4.210 -0.982
C 0.783 1.405 -1.551
C -0.521 2.191 -1.398
H -4.210 3.000 1.140
H 1.527 -0.237 -0.287
C -1.322 -3.522 -0.292
H 3.727 -3.244 0.398
O -0.821 -2.655 0.713
B -0.586 3.653 -2.016
C 0.590 0.190 -0.640
C -0.301 0.688 0.523
C -2.084 2.462 0.557
N 1.096 -1.896 1.781
O 0.298 4.087 -2.959
H -1.183 0.057 0.632
C -3.217 2.753 0.854
C 2.468 -2.030 1.694
H 0.789 -1.025 3.640
S 0.504 0.763 2.143
H -1.049 -4.556 -0.076
C 2.746 -2.917 0.692
C 1.505 -3.344 0.123
H 0.960 3.430 -3.172
O -1.537 4.552 -1.653
H 0.055 -0.592 -1.180
H 3.110 -1.477 2.356
H -0.659 -1.276 2.652
H -0.039 2.833 0.598
H 1.364 -4.043 -0.680
H -1.327 1.603 -1.856

Harmonic vibrations (cm^-1): 18, 28, 43, 48, 50, 88, 102, 115, 121, 135, 156, 180, 208, 234, 247, 281, 316, 332, 344, 373, 383, 399, 503, 519, 535, 539, 548, 601, 614, 636, 639, 642, 646, 655, 662, 698, 704, 731, 747, 772, 846, 858, 872, 900, 913, 944, 949, 988, 1021, 1028, 1031, 1060, 1075, 1083, 1099, 1101, 1106, 1158, 1173, 1188, 1198, 1209, 1215, 1257, 1266, 1276, 1282, 1302, 1311, 1332, 1336, 1341, 1343, 1364, 1398, 1423, 1442, 1468, 1474, 1486, 1498, 1506, 1514, 1520, 1549, 1612, 2167, 2988, 3011, 3027, 3027, 3049, 3077, 3082, 3085, 3096, 3115, 3146, 3164, 3252, 3269, 3277, 3458, 3814, 3896
Zero-point energy: 188.6 kcal/mol
Entropy at 298.15 K (vibrations below 60 cm^-1 counted as 60): 603.3 J/(mol K)
Rotational constants (GHz): 0.596, 0.193, 0.184

C#C[C@@H]1[C@@H](SCn2cccc2OC)CC[C@@H]1B(O)O, C13H18BNO3S

37
C13H18BNO3S
H 1.232 -2.597 -0.739
C -3.126 -0.553 1.281
C -0.002 3.193 -2.583
C -0.491 -0.990 1.395
S 1.759 -0.159 -0.054
C -0.804 2.378 -0.631
H 0.060 3.650 -3.554
H 0.842 1.621 1.296
H -2.551 -2.167 2.937
N 0.574 2.246 -0.640
C -1.181 2.962 -1.808
C -1.936 -0.749 1.347
H -0.531 -0.253 -0.671
H -2.188 3.213 -2.089
H 2.512 4.228 -3.390
H 3.865 3.071 -3.318
C 1.367 1.567 0.344
H 2.327 2.597 -4.082
C 0.100 -0.876 -0.040
H -0.600 -4.300 4.558
C 0.189 -2.327 -0.571
C 2.786 3.178 -3.281
C 1.046 2.732 -1.826
H -0.330 -2.430 -1.521
H -1.480 -3.329 0.389
H -4.170 -0.369 1.215
O 2.379 2.685 -2.016
H -0.043 -0.255 2.065
H 0.039 -4.208 0.548
C -0.404 -3.214 0.531
O -0.086 -3.936 3.833
C -0.131 -2.427 1.824
H -1.378 2.046 0.217
H 2.330 2.062 0.447
H 0.951 -2.431 1.989
B -0.822 -3.051 3.102
O -2.103 -2.808 3.498

Harmonic vibrations (cm^-1): 17, 21, 28, 42, 60, 73, 94, 119, 132, 144, 150, 167, 205, 231, 258, 266, 305, 315, 334, 365, 388, 403, 477, 521, 552, 576, 601, 617, 632, 642, 652, 656, 662, 683, 688, 698, 717, 748, 774, 798, 808, 853, 869, 900, 903, 918, 935, 956, 996, 1024, 1027, 1040, 1079, 1085, 1091, 1093, 1103, 1148, 1178, 1189, 1212, 1216, 1241, 1253, 1257, 1263, 1283, 1303, 1307, 1318, 1335, 1336, 1342, 1363, 1405, 1418, 1442, 1459, 1471, 1493, 1500, 1508, 1515, 1523, 1547, 1616, 2155, 3027, 3034, 3047, 3051, 3067, 3074, 3088, 3096, 3108, 3117, 3138, 3165, 3248, 3263, 3273, 3453, 3784, 3848
Zero-point energy: 188.7 kcal/mol
Entropy at 298.15 K (vibrations below 60 cm^-1 counted as 60): 604.7 J/(mol K)
Rotational constants (GHz): 0.764, 0.174, 0.157

C#C[C@@H]1[C@H](SCn2cccc2OC)CC[C@H]1B(O)O, C13H18BNO3S

37
C13H18BNO3S
B 2.310 -3.294 -0.879
H 3.912 -4.290 -1.284
H 1.053 0.872 -2.766
H 0.043 0.870 3.782
H -0.980 2.329 3.823
O -1.006 1.188 2.096
S -1.261 -0.195 -1.611
H 1.327 -3.800 0.729
N -2.165 1.697 0.152
H -1.272 -2.965 2.306
C -0.313 1.721 3.211
H -2.133 -0.302 0.636
H 1.816 -0.879 0.393
H -3.085 2.679 -1.506
O 3.405 -3.559 -1.644
C 0.373 0.047 -0.861
H 0.531 2.329 2.883
H -3.341 0.150 -0.581
H -2.317 4.936 -0.223
C -2.559 2.802 -0.577
C 1.418 0.236 -1.962
H 0.391 -2.621 -1.631
C 0.035 -1.850 0.822
H 2.287 0.728 -1.520
H -1.013 4.130 2.023
C -2.324 0.321 -0.232
C 1.322 -2.142 -1.308
C 1.794 -1.185 -2.427
C -0.648 -2.461 1.609
C -1.492 2.131 1.261
H 1.299 -1.432 -3.365
C -1.458 3.503 1.271
O 2.114 -4.054 0.239
C 0.916 -1.202 -0.143
H 2.865 -1.271 -2.601
C -2.146 3.921 0.089
H 0.302 0.912 -0.202

Harmonic vibrations (cm^-1): 21, 28, 34, 42, 50, 68, 94, 100, 130, 139, 156, 179, 207, 224, 239, 275, 314, 320, 332, 372, 384, 411, 500, 531, 537, 570, 608, 612, 614, 632, 634, 642, 648, 658, 672, 697, 715, 733, 746, 770, 792, 856, 863, 904, 915, 923, 939, 991, 1024, 1027, 1036, 1043, 1073, 1083, 1095, 1102, 1114, 1163, 1167, 1175, 1189, 1215, 1225, 1256, 1266, 1268, 1281, 1297, 1307, 1325, 1331, 1333, 1342, 1357, 1409, 1421, 1423, 1467, 1481, 1494, 1499, 1513, 1518, 1520, 1549, 1611, 2161, 3001, 3020, 3026, 3050, 3070, 3081, 3094, 3095, 3110, 3124, 3161, 3162, 3252, 3269, 3277, 3455, 3802, 3847
Zero-point energy: 188.5 kcal/mol
Entropy at 298.15 K (vibrations below 60 cm^-1 counted as 60): 606.3 J/(mol K)
Rotational constants (GHz): 0.658, 0.206, 0.184

C#C[C@@H]1[C@@H]2CC[C@@H](OC)[C@@H]2N(COc2cccnc2)[C@H]1O, C16H20N2O3

41
C16H20N2O3
O -0.802 -1.684 1.731
H -3.200 0.122 0.365
H 2.099 2.275 2.154
H 1.259 1.187 -2.367
O 0.537 0.707 -2.786
H 3.105 -0.239 -1.161
C 2.479 1.097 0.394
C -2.717 -0.819 0.629
H 1.216 -1.155 1.768
H 0.218 1.948 1.000
H -2.294 -2.705 -0.320
H 0.664 -2.365 2.939
H -3.446 -1.725 -1.232
N 3.369 0.712 2.588
C 2.614 1.415 1.744
H -0.747 -1.819 -1.838
H 0.480 -0.709 -0.200
C -1.357 -1.062 -1.353
C 3.193 0.019 -0.114
C -4.163 1.028 -2.290
H -5.145 1.431 -2.246
C 3.991 -0.707 0.757
N -0.567 1.082 -0.692
C -1.695 0.028 -2.416
H -0.958 2.106 -2.457
H -3.283 -1.297 1.426
C -1.288 -0.536 1.060
C -0.657 1.110 -2.127
H 4.646 -0.884 2.800
H 0.263 -0.650 3.177
H 0.053 3.015 -0.422
H 4.562 -1.555 0.409
O 1.708 1.850 -0.450
C -2.548 -1.688 -0.617
H -1.531 -0.359 -3.421
C -0.538 -0.319 -0.263
H -1.211 0.336 1.721
C 0.302 2.013 -0.083
C 4.039 -0.332 2.096
C 0.398 -1.442 2.433
C -3.049 0.569 -2.337

Harmonic vibrations (cm^-1): 28, 43, 57, 64, 73, 111, 130, 144, 147, 160, 184, 192, 237, 249, 290, 321, 340, 351, 384, 413, 421, 436, 462, 469, 499, 526, 551, 573, 584, 627, 643, 653, 682, 694, 722, 738, 751, 802, 828, 854, 870, 902, 912, 922, 930, 952, 959, 960, 980, 998, 1019, 1033, 1037, 1048, 1056, 1061, 1088, 1093, 1122, 1127, 1144, 1180, 1188, 1203, 1211, 1219, 1227, 1239, 1255, 1258, 1267, 1276, 1283, 1308, 1323, 1328, 1336, 1345, 1355, 1362, 1368, 1379, 1391, 1402, 1417, 1449, 1457, 1479, 1482, 1495, 1498, 1502, 1512, 1514, 1621, 1632, 2172, 2998, 3003, 3055, 3056, 3066, 3067, 3068, 3079, 3089, 3111, 3117, 3129, 3138, 3143, 3168, 3183, 3193, 3211, 3460, 3773
Zero-point energy: 215.4 kcal/mol
Entropy at 298.15 K (vibrations below 60 cm^-1 counted as 60): 584.7 J/(mol K)
Rotational constants (GHz): 0.571, 0.237, 0.196

C#C[C@@H]1[C@H]2CC[C@@H](OC)[C@@H]2N(COc2cccnc2)[C@H]1O, C16H20N2O3

41
C16H20N2O3
C 0.505 1.273 1.648
C -1.439 0.224 -1.382
H -1.151 -4.482 -1.855
C -0.585 1.031 0.636
O -1.223 -2.429 -0.384
H -0.516 -1.537 1.356
H -1.225 3.711 0.716
O 0.219 0.624 2.867
H 0.683 1.890 -0.810
C -0.305 2.101 -0.389
H -1.545 1.246 1.137
H 2.927 -5.037 -1.979
H 1.527 3.220 1.794
H 1.444 1.792 4.074
C -0.225 3.358 0.462
C -0.047 -3.020 -0.745
H 3.312 -3.049 -0.544
O -2.810 -0.104 -1.305
H -0.997 -0.254 -2.256
C -0.164 -4.150 -1.558
H 2.201 0.334 3.396
C -1.348 1.777 -1.451
H 1.462 0.905 1.255
H 1.358 -1.710 0.233
C 0.512 2.833 1.734
H -2.325 2.145 -1.128
H -2.896 -1.044 -1.487
C -1.161 -1.326 0.501
N 0.876 -4.855 -1.990
H -0.555 3.056 -4.857
N -0.658 -0.161 -0.181
C 1.219 -2.597 -0.365
C -1.057 2.282 -2.786
H -2.188 -1.200 0.851
H 0.308 4.175 -0.019
C 2.307 -3.340 -0.813
C 2.095 -4.449 -1.616
C 1.272 0.748 3.799
H 0.985 0.190 4.685
C -0.785 2.695 -3.886
H -0.009 3.132 2.643

Harmonic vibrations (cm^-1): 16, 24, 43, 56, 67, 92, 95, 111, 135, 169, 171, 206, 218, 262, 273, 299, 332, 348, 384, 404, 416, 421, 448, 466, 495, 515, 538, 546, 576, 580, 626, 640, 647, 655, 658, 713, 718, 782, 807, 812, 910, 918, 931, 942, 944, 968, 988, 989, 1014, 1026, 1034, 1050, 1051, 1064, 1086, 1099, 1131, 1141, 1146, 1162, 1166, 1183, 1191, 1199, 1210, 1214, 1224, 1238, 1248, 1253, 1264, 1269, 1283, 1298, 1313, 1325, 1328, 1340, 1360, 1364, 1370, 1384, 1418, 1432, 1444, 1455, 1465, 1481, 1491, 1502, 1511, 1515, 1518, 1536, 1626, 1634, 2177, 2922, 2981, 2999, 3027, 3036, 3052, 3057, 3060, 3066, 3075, 3089, 3108, 3126, 3143, 3174, 3181, 3202, 3229, 3464, 3814
Zero-point energy: 215.0 kcal/mol
Entropy at 298.15 K (vibrations below 60 cm^-1 counted as 60): 598.3 J/(mol K)
Rotational constants (GHz): 0.393, 0.222, 0.170

C#C[C@@H]1[C@@H]2CCC[C@@H](N(C)c3cnc4ccccc4c3)[C@@H]12, C19H20N2

41
C19H20N2
H -0.330 0.050 1.702
C -1.115 0.310 1.007
H -6.103 -1.221 1.925
H -0.094 -1.809 -0.657
C -4.072 -1.241 2.661
H -1.768 1.794 -1.947
C -1.958 1.275 -1.014
H 2.190 -5.070 0.929
C 1.427 -3.102 0.102
C 1.530 0.900 0.218
H 1.129 -0.401 -1.973
C 1.838 -4.146 0.545
H 1.314 3.125 -1.463
C -4.783 -0.198 0.602
H 2.812 1.188 -2.468
H 3.638 1.028 0.463
C 0.516 2.892 -0.762
C 2.931 1.333 -0.312
H 3.428 -1.117 -2.831
C 3.390 0.727 -1.664
C -2.437 -0.119 1.277
H 4.430 1.016 -1.823
C -0.856 1.018 -0.141
H 3.007 2.419 -0.369
H -1.993 -1.111 3.141
C -3.455 0.212 0.353
H 2.542 -0.923 0.639
C 1.674 -0.600 0.073
H 1.460 1.224 1.268
C -5.086 -0.910 1.736
H 3.917 -1.347 -1.147
H 0.704 3.426 0.179
H -5.538 0.066 -0.124
H -4.322 -1.803 3.550
C 1.803 -0.988 -1.359
N 0.423 1.450 -0.551
N -3.192 0.908 -0.794
C 3.227 -0.814 -1.802
C 0.963 -1.847 -0.431
H -0.416 3.262 -1.176
C -2.774 -0.857 2.436

Harmonic vibrations (cm^-1): 31, 43, 46, 82, 107, 121, 138, 153, 187, 214, 240, 250, 274, 336, 349, 358, 385, 398, 424, 444, 450, 479, 497, 518, 534, 563, 577, 616, 620, 635, 653, 660, 680, 741, 749, 763, 784, 795, 799, 825, 863, 871, 892, 902, 906, 923, 954, 960, 975, 976, 998, 1005, 1022, 1036, 1037, 1054, 1092, 1105, 1124, 1142, 1142, 1151, 1156, 1166, 1191, 1200, 1213, 1231, 1262, 1266, 1278, 1285, 1313, 1319, 1343, 1346, 1363, 1370, 1388, 1394, 1403, 1415, 1434, 1458, 1467, 1485, 1490, 1497, 1500, 1505, 1511, 1527, 1535, 1615, 1646, 1663, 2172, 2930, 2978, 3029, 3042, 3044, 3078, 3092, 3094, 3104, 3114, 3132, 3148, 3158, 3169, 3174, 3188, 3200, 3202, 3210, 3466
Zero-point energy: 216.7 kcal/mol
Entropy at 298.15 K (vibrations below 60 cm^-1 counted as 60): 559.1 J/(mol K)
Rotational constants (GHz): 0.529, 0.214, 0.171